**Enthalpies of isomers, calculated (isolated molecules, 298.15 K)**

C7H9ClFN (±1.9 kJ/mol):

isomer: ΔH relative to the lowest isomer listed (kJ/mol)
CC(C)n1cc(F)c(Cl)c1: 80
N#C[C@@H]1C[C@@H](Cl)CC[C@H]1F: 0

C10H10F3NO (±1 kJ/mol):

C=C[C@@H](N/C=C\C(F)(F)F)c1ccco1: 7
C=C[C@@H](N/C=C/C(F)(F)F)c1ccco1: 0

C7H14O2 (±0.8 kJ/mol):

CC[C@@H]1CCC[C@H](O)O1: 2
CC[C@@H]1CCC[C@@H](O)O1: 0

C13H12O3 (±3 kJ/mol):

C=CO[C@@H](/C=C/c1ccco1)c1ccco1: 170
C#CC[C@@H](O)/C=C/C(=O)Oc1ccccc1: 110
CC#C/C=C/C(=O)OCOc1ccccc1: 107
C(=C/c1ccco1)/OCOc1ccccc1: 71
O/C(=C\Oc1ccccc1)Cc1ccco1: 45
O[C@@H](/C=C/c1ccco1)Oc1ccccc1: 29
O/C(=C\c1ccco1)COc1ccccc1: 28
O=C(O)/C=C/C=C/C=C\Oc1ccccc1: 0